# Conformers, computed (gas phase, atoms numbered as in the SMILES, hydrogens last, from a machine-learned potential, ±0.4 kJ/mol)

## C=CN[C@]1(Cl)CCC[C@H](B(O)O)C[C@H]1OC(F)(F)F

conformer	shape	relative energy (kJ/mol)
1	C1-C2-N3-C4 157°; C2-N3-C4-Cl5 -48°; C8-C9-B10-O11 -167°; C9-B10-O11-H31 -177°; C9-B10-O12-H32 -3°	0.00
2	C1-C2-N3-C4 -155°; C2-N3-C4-Cl5 55°; C8-C9-B10-O11 -34°; C9-B10-O11-H31 -179°; C9-B10-O12-H32 175°	2.69
3	C1-C2-N3-C4 -145°; C2-N3-C4-Cl5 69°; C8-C9-B10-O11 30°; C9-B10-O11-H31 177°; C9-B10-O12-H32 -177°	7.13
4	C1-C2-N3-C4 -144°; C2-N3-C4-Cl5 173°; C8-C9-B10-O11 -46°; C9-B10-O11-H31 -176°; C9-B10-O12-H32 -3°	15.40

## C=CN[C@]1(Cl)CCC[C@H](B(O)O)C[C@@H]1OC(F)(F)F

conformer	shape	relative energy (kJ/mol)
1	C1-C2-N3-C4 -148°; C2-N3-C4-Cl5 69°; C8-C9-B10-O11 -19°; C9-B10-O11-H31 -179°; C9-B10-O12-H32 -2°	0.00
2	C1-C2-N3-C4 -149°; C2-N3-C4-Cl5 69°; C8-C9-B10-O11 -79°; C9-B10-O11-H31 179°; C9-B10-O12-H32 3°	1.10
3	C1-C2-N3-C4 -147°; C2-N3-C4-Cl5 69°; C8-C9-B10-O11 172°; C9-B10-O11-H31 -2°; C9-B10-O12-H32 0°	10.72
4	C1-C2-N3-C4 158°; C2-N3-C4-Cl5 -52°; C8-C9-B10-O11 -106°; C9-B10-O11-H31 178°; C9-B10-O12-H32 3°	13.56
5	C1-C2-N3-C4 151°; C2-N3-C4-Cl5 -60°; C8-C9-B10-O11 -144°; C9-B10-O11-H31 3°; C9-B10-O12-H32 178°	15.79

## C=CN[C@]1(Cl)CCC[C@@H](B(O)O)C[C@H]1OC(F)(F)F

conformer	shape	relative energy (kJ/mol)
1	C1-C2-N3-C4 -149°; C2-N3-C4-Cl5 58°; C8-C9-B10-O11 -1°; C9-B10-O11-H31 -178°; C9-B10-O12-H32 0°	0.00
2	C1-C2-N3-C4 2°; C2-N3-C4-Cl5 58°; C8-C9-B10-O11 -157°; C9-B10-O11-H31 3°; C9-B10-O12-H32 178°	0.32
3	C1-C2-N3-C4 153°; C2-N3-C4-Cl5 -59°; C8-C9-B10-O11 -171°; C9-B10-O11-H31 -177°; C9-B10-O12-H32 -180°	8.51
4	C1-C2-N3-C4 -144°; C2-N3-C4-Cl5 67°; C8-C9-B10-O11 19°; C9-B10-O11-H31 4°; C9-B10-O12-H32 2°	14.05
5	C1-C2-N3-C4 140°; C2-N3-C4-Cl5 165°; C8-C9-B10-O11 -63°; C9-B10-O11-H31 178°; C9-B10-O12-H32 -179°	21.14

## C=CN[C@H]1[C@H](C#N)[C@H]1C(=O)OCC(=O)C1CSCSC1

conformer	shape	relative energy (kJ/mol)
1	C1-C2-N3-C4 -12°; C2-N3-C4-C5 89°; C5-C8-C9-O10 -3°; C8-C9-O11-C12 -169°; C9-O11-C12-C13 69°; C13 on C15 equatorial; hydrogen bond N3-H···O14 2.17 Å	0.00
2	C1-C2-N3-C4 14°; C2-N3-C4-C5 -154°; C5-C8-C9-O10 9°; C8-C9-O11-C12 179°; C9-O11-C12-C13 -70°; C13 on C15 equatorial	9.54
3	C1-C2-N3-C4 -8°; C2-N3-C4-C5 -159°; C5-C8-C9-O10 -180°; C8-C9-O11-C12 173°; C9-O11-C12-C13 -81°; C13 on C15 equatorial	10.88
4	C1-C2-N3-C4 158°; C2-N3-C4-C5 -159°; C5-C8-C9-O10 -171°; C8-C9-O11-C12 168°; C9-O11-C12-C13 -131°; C13 on C15 equatorial; hydrogen bond N3-H···O14 2.21 Å	17.66
5	C1-C2-N3-C4 8°; C2-N3-C4-C5 79°; C5-C8-C9-O10 35°; C8-C9-O11-C12 -176°; C9-O11-C12-C13 69°; hydrogen bond N3-H···O10 2.14 Å	26.25